Calculated geometry and vibrations (gas phase, Å, at the energy minimum)

C[C@@]1(C(F)(F)F)C[C@@H](CO)[C@@H]1Cl, C7H10ClF3O

Vibrational wavenumbers, cm⁻¹: 66, 84, 97, 131, 156, 195, 201, 235, 253, 270, 284, 333, 369, 384, 490, 516, 544, 589, 609, 654, 752, 780, 878, 924, 932, 948, 975, 1032, 1099, 1121, 1126, 1166, 1177, 1184, 1192, 1206, 1231, 1248, 1254, 1286, 1307, 1317, 1402, 1408, 1421, 1454, 1492, 1504, 1513, 1521, 3010, 3048, 3052, 3089, 3107, 3124, 3131, 3132, 3154, 3867
Zero-point energy: 442.8 kJ/mol
Entropy at 298.15 K (vibrations below 60 cm^-1 counted as 60): 457.5 J/(mol K)
Rotational constants (GHz): 1.156, 0.634, 0.533

22
C7H10ClF3O
C 0.1084 0.8233 0.6315
H -1.0538 -2.1009 2.1854
H 1.1588 -1.9734 2.9514
H -1.8166 -0.1373 0.9051
C -0.7620 -0.4047 0.9163
Cl -0.4673 2.4096 1.1746
H 0.5317 -1.6380 -0.3604
C 1.5305 0.5750 -1.5214
O 0.9394 -1.5162 2.1392
C 0.1648 0.4566 -0.8735
H 2.2595 0.0386 -0.9170
H 1.8373 1.6176 -1.5923
F -2.1034 1.0994 -1.1991
H -1.0844 -1.4122 -1.0772
F -0.5836 2.4145 -1.9764
F -0.9640 0.5229 -2.9290
C -0.8767 1.1348 -1.7357
C -0.3145 -0.9624 -0.4561
C -0.4457 -1.1921 2.1607
H 1.5290 0.1442 -2.5213
H 1.1007 0.6913 1.0537
H -0.6882 -0.5907 3.0415

C[C@@]1(C(F)(F)F)C[C@@H](CO)[C@H]1Cl, C7H10ClF3O

Vibrational wavenumbers, cm⁻¹: 58, 68, 125, 162, 172, 201, 212, 242, 271, 311, 341, 370, 402, 440, 452, 500, 576, 594, 608, 713, 750, 782, 870, 898, 910, 950, 962, 1031, 1034, 1109, 1134, 1163, 1174, 1185, 1201, 1217, 1244, 1268, 1286, 1296, 1305, 1359, 1392, 1409, 1419, 1424, 1482, 1500, 1505, 1511, 3033, 3060, 3074, 3089, 3097, 3137, 3138, 3153, 3158, 3815
Zero-point energy: 444.7 kJ/mol
Entropy at 298.15 K (vibrations below 60 cm^-1 counted as 60): 449.8 J/(mol K)
Rotational constants (GHz): 1.306, 0.591, 0.527

22
C7H10ClF3O
H -1.0965 1.4932 1.4923
H 0.3130 1.8114 -1.9123
H -0.9757 2.9301 -0.4888
H 1.6481 0.5559 0.7051
H 0.6916 -0.0602 2.0753
H 0.3954 -1.8358 -1.8224
F -1.0333 -1.9071 1.9147
C 0.6667 0.2146 1.0245
H -2.0479 -0.3558 0.3704
H 0.4313 3.0946 0.5625
C 0.9343 -1.2075 -1.1163
C -0.2890 -2.1519 0.8229
F -1.0013 -2.9798 0.0489
C -1.1625 0.0222 -0.1296
H 1.2323 -0.2897 -1.6146
F 0.7936 -2.8195 1.2368
H 1.8354 -1.7274 -0.7951
Cl -1.6732 0.3290 -1.8100
O 0.8243 2.1698 -1.1822
C -0.0817 2.4197 -0.1221
C -0.4863 1.1765 0.6463
C 0.0814 -0.8821 0.0936